# Enthalpies of homolysis, computed (gas phase, 298.15 K, some bonds left out, from a machine-learned potential, ±0.02 eV)

## OB(O)C1CC1CCl

| bond | radicals formed | enthalpy of homolysis (eV) |
| --- | --- | --- |
| C-Cl | [CH2]C1CC1B(O)O + [Cl] | 3.558 |
| C-H | OB(O)C1CC1[CH]Cl + [H] | 4.168 |
| C-C | OB(O)C1[CH]C1 + [CH2]Cl | 4.238 |
| C-H | OB(O)[C]1CC1CCl + [H] | 4.410 |
| C-H | OB(O)C1C[C]1CCl + [H] | 4.670 |
| C-H | OB(O)C1[CH]C1CCl + [H] | 4.725 |
| O-H | [O]B(O)C1CC1CCl + [H] | 4.972 |
| C-B | O[B]O + ClCC1[CH]C1 | 4.978 |
| B-O | [OH] + O[B]C1CC1CCl | 6.445 |

## OB(O)C1CC1Oc1ccccc1

| bond | radicals formed | enthalpy of homolysis (eV) |
| --- | --- | --- |
| C-O | OB(O)C1[CH]C1 + [O]c1ccccc1 | 3.352 |
| C-H | OB(O)[C]1CC1Oc1ccccc1 + [H] | 4.512 |
| C-H | OB(O)C1C[C]1Oc1ccccc1 + [H] | 4.568 |
| C-H | OB(O)C1[CH]C1Oc1ccccc1 + [H] | 4.697 |
| C-H | OB(O)C1CC1Oc1c[c]ccc1 + [H] | 4.883 |
| C-H | OB(O)C1CC1Oc1[c]cccc1 + [H] | 4.951 |
| C-H | OB(O)C1CC1Oc1cc[c]cc1 + [H] | 4.982 |
| O-H | [O]B(O)C1CC1Oc1ccccc1 + [H] | 5.036 |
| C-B | O[B]O + [CH]1CC1Oc1ccccc1 | 5.047 |
| B-O | [OH] + O[B]C1CC1Oc1ccccc1 | 6.528 |

## OCC1CC1

| bond | radicals formed | enthalpy of homolysis (eV) |
| --- | --- | --- |
| C-O | [OH] + [CH2]C1CC1 | 3.986 |
| C-H | O[CH]C1CC1 + [H] | 4.083 |
| C-C | [CH2]O + [CH]1CC1 | 4.168 |
| O-H | [O]CC1CC1 + [H] | 4.553 |
| C-H | OC[C]1CC1 + [H] | 4.658 |
| C-H | OCC1[CH]C1 + [H] | 4.720 |

## OCC1CC1S

| bond | radicals formed | enthalpy of homolysis (eV) |
| --- | --- | --- |
| S-H | OCC1CC1[S] + [H] | 3.589 |
| C-S | OCC1[CH]C1 + [SH] | 3.614 |
| C-O | [OH] + [CH2]C1CC1S | 3.960 |
| C-H | O[CH]C1CC1S + [H] | 4.048 |
| C-C | [CH2]O + SC1[CH]C1 | 4.144 |
| C-H | OCC1C[C]1S + [H] | 4.364 |
| O-H | [O]CC1CC1S + [H] | 4.545 |
| C-H | OC[C]1CC1S + [H] | 4.601 |
| C-H | OCC1[CH]C1S + [H] | 4.704 |

## OCCC1CC1C(F)F

| bond | radicals formed | enthalpy of homolysis (eV) |
| --- | --- | --- |
| C-C | [CH2]O + [CH2]C1CC1C(F)F | 3.711 |
| C-H | O[CH]CC1CC1C(F)F + [H] | 4.131 |
| C-O | [OH] + [CH2]CC1CC1C(F)F | 4.147 |
| C-H | OC[CH]C1CC1C(F)F + [H] | 4.302 |
| C-C | [CH2]CO + FC(F)C1[CH]C1 | 4.368 |
| C-H | OCCC1CC1[C](F)F + [H] | 4.394 |
| C-C | OCCC1[CH]C1 + F[CH]F | 4.586 |
| O-H | [O]CCC1CC1C(F)F + [H] | 4.607 |
| C-H | OCC[C]1CC1C(F)F + [H] | 4.616 |
| C-H | OCCC1C[C]1C(F)F + [H] | 4.769 |
| C-H | OCCC1[CH]C1C(F)F + [H] | 4.773 |
| C-F | OCCC1CC1[CH]F + [F] | 5.217 |

## [SiH3]C1CC1c1ccc(Cl)cc1

| bond | radicals formed | enthalpy of homolysis (eV) |
| --- | --- | --- |
| Si-H | [SiH2]C1CC1c1ccc(Cl)cc1 + [H] | 3.986 |
| C-Si | [SiH3] + Clc1ccc(C2[CH]C2)cc1 | 4.117 |
| C-H | [SiH3]C1C[C]1c1ccc(Cl)cc1 + [H] | 4.178 |
| C-Cl | [SiH3]C1CC1c1cc[c]cc1 + [Cl] | 4.221 |
| C-H | [SiH3][C]1CC1c1ccc(Cl)cc1 + [H] | 4.445 |
| C-H | [SiH3]C1[CH]C1c1ccc(Cl)cc1 + [H] | 4.645 |
| C-C | [SiH3]C1[CH]C1 + Clc1cc[c]cc1 | 4.880 |
| C-H | [SiH3]C1CC1c1[c]cc(Cl)cc1 + [H] | 4.901 |
| C-H | [SiH3]C1CC1c1c[c]c(Cl)cc1 + [H] | 4.956 |

## c1cc(C2CC2C2CCC2)ccn1

| bond | radicals formed | enthalpy of homolysis (eV) |
| --- | --- | --- |
| C-H | c1cc(C2CC2[C]2CCC2)ccn1 + [H] | 4.161 |
| C-H | c1cc([C]2CC2C2CCC2)ccn1 + [H] | 4.272 |
| C-C | [CH]1CC1c1ccncc1 + [CH]1CCC1 | 4.328 |
| C-H | [CH]1CCC1C1CC1c1ccncc1 + [H] | 4.354 |
| C-H | [CH]1CC(C2CC2c2ccncc2)C1 + [H] | 4.396 |
| C-H | c1cc(C2C[C]2C2CCC2)ccn1 + [H] | 4.595 |
| C-H | [c]1cc(C2CC2C2CCC2)ccn1 + [H] | 4.651 |
| C-H | [CH]1C(c2ccncc2)C1C1CCC1 + [H] | 4.713 |
| C-H | [c]1cnccc1C1CC1C1CCC1 + [H] | 4.882 |
| C-C | [c]1ccncc1 + [CH]1CC1C1CCC1 | 4.918 |

## c1coc(C2CC2)c1

| bond | radicals formed | enthalpy of homolysis (eV) |
| --- | --- | --- |
| C-H | c1coc([C]2CC2)c1 + [H] | 4.161 |
| C-H | [CH]1CC1c1ccco1 + [H] | 4.690 |
| C-H | [c]1ccc(C2CC2)o1 + [H] | 5.177 |
| C-H | [c]1coc(C2CC2)c1 + [H] | 5.189 |
| C-H | [c]1ccoc1C1CC1 + [H] | 5.194 |
| C-C | [c]1ccco1 + [CH]1CC1 | 5.256 |